Conformers, calculated (isolated molecules, atoms numbered as in the SMILES, hydrogens last, ±0.1 kcal/mol)

**C=C(C)CC(=O)CN(C)C**

conformer	shape	ΔE (kcal/mol)
1	C1-C2-C4-C5 -105°; C2-C4-C5-O6 -101°; C4-C5-C7-N8 43°; C5-C7-N8-C9 70°	0.00
2	C1-C2-C4-C5 -108°; C2-C4-C5-O6 -68°; C4-C5-C7-N8 -47°; C5-C7-N8-C9 166°	0.68
3	C1-C2-C4-C5 -112°; C2-C4-C5-O6 -3°; C4-C5-C7-N8 -49°; C5-C7-N8-C9 170°	0.81
4	C1-C2-C4-C5 -108°; C2-C4-C5-O6 -34°; C4-C5-C7-N8 -50°; C5-C7-N8-C9 -65°	1.12
5	C1-C2-C4-C5 -107°; C2-C4-C5-O6 -86°; C4-C5-C7-N8 -172°; C5-C7-N8-C9 -169°	1.49

**C=C[C@H]1C[C@H]2CCC[C@H]2[C@@H]2CC[C@@H](P(C)C)CN[C@@H]21**

conformer	shape	ΔE (kcal/mol)
1	C1-C2-C3-C4 123°; C12-C13-P14-C15 -172°	0.00
2	C1-C2-C3-C4 -124°; C12-C13-P14-C15 -172°	0.98
3	C1-C2-C3-C4 117°; C12-C13-P14-C15 -160°; C2 on C3 equatorial; C6 on C5 equatorial; C8 on C9 axial; C11 on C10 axial; N18 on C19 equatorial	1.03
4	C1-C2-C3-C4 -2°; C12-C13-P14-C15 42°	1.37
5	C1-C2-C3-C4 -1°; C12-C13-P14-C15 -61°; C2 on C3 equatorial; C6 on C5 equatorial; C8 on C9 axial; C11 on C10 axial; N18 on C19 equatorial	2.23

**C=C[C@H]1C[C@H]2CCC[C@@H]2[C@@H]2CC[C@H](P(C)C)CN[C@@H]21**

conformer	shape	ΔE (kcal/mol)
1	C1-C2-C3-C4 127°; C12-C13-P14-C15 86°; C2 on C3 equatorial; C6 on C5 equatorial; C8 on C9 equatorial; C11 on C10 axial; N18 on C19 equatorial	0.00
2	C1-C2-C3-C4 -11°; C12-C13-P14-C15 84°; C2 on C3 equatorial; C6 on C5 equatorial; C8 on C9 equatorial; C11 on C10 axial; N18 on C19 equatorial	1.43
3	C1-C2-C3-C4 124°; C12-C13-P14-C15 60°; C2 on C3 equatorial; C6 on C5 equatorial; C8 on C9 equatorial; C11 on C10 axial; N18 on C19 equatorial	1.54
4	C1-C2-C3-C4 -12°; C12-C13-P14-C15 -32°; C2 on C3 equatorial; C6 on C5 equatorial; C8 on C9 equatorial; C11 on C10 axial; N18 on C19 equatorial	2.13
5	C1-C2-C3-C4 -14°; C12-C13-P14-C15 61°; C2 on C3 equatorial; C6 on C5 equatorial; C8 on C9 equatorial; C11 on C10 axial; N18 on C19 equatorial	3.26

**CO[P@](=O)(O)OCCl**

conformer	shape	ΔE (kcal/mol)
1	C1-O2-P3-O4 -47°; O2-P3-O5-H12 174°; O2-P3-O6-C7 -159°; P3-O6-C7-Cl8 -74°	0.00
2	C1-O2-P3-O4 58°; O2-P3-O5-H12 160°; O2-P3-O6-C7 -154°; P3-O6-C7-Cl8 -77°	0.21
3	C1-O2-P3-O4 -178°; O2-P3-O5-H12 157°; O2-P3-O6-C7 -88°; P3-O6-C7-Cl8 88°	0.70
4	C1-O2-P3-O4 -179°; O2-P3-O5-H12 107°; O2-P3-O6-C7 -177°; P3-O6-C7-Cl8 -171°	2.65
5	C1-O2-P3-O4 37°; O2-P3-O5-H12 -57°; O2-P3-O6-C7 -75°; P3-O6-C7-Cl8 173°	3.41

**CN(C)C/C=N\CC(=O)O**

conformer	shape	ΔE (kcal/mol)
1	C1-N2-C4-C5 71°; N2-C4-C5-N6 -167°; C5-N6-C7-C8 178°; N6-C7-C8-O9 -179°; C7-C8-O10-H22 0°; hydrogen bond O10-H···N6 1.91 Å	0.00
2	C1-N2-C4-C5 -172°; N2-C4-C5-N6 60°; C5-N6-C7-C8 165°; N6-C7-C8-O9 -174°; C7-C8-O10-H22 -2°; hydrogen bond O10-H···N6 1.92 Å	0.85
3	C1-N2-C4-C5 66°; N2-C4-C5-N6 66°; C5-N6-C7-C8 179°; N6-C7-C8-O9 -179°; C7-C8-O10-H22 -1°; hydrogen bond O10-H···N6 1.92 Å	0.87
4	C1-N2-C4-C5 70°; N2-C4-C5-N6 -141°; C5-N6-C7-C8 -72°; N6-C7-C8-O9 24°; C7-C8-O10-H22 -177°	1.75
5	C1-N2-C4-C5 167°; N2-C4-C5-N6 152°; C5-N6-C7-C8 -82°; N6-C7-C8-O9 22°; C7-C8-O10-H22 -178°	2.14

**CP(C)CCc1ccc(N)cc1**

conformer	shape	ΔE (kcal/mol)
1	C1-P2-C4-C5 91°; P2-C4-C5-C6 -60°; C4-C5-C6-C7 102°; C8-C9-N10-H25 27°	0.00
2	C1-P2-C4-C5 -178°; P2-C4-C5-C6 -179°; C4-C5-C6-C7 -90°; C8-C9-N10-H25 -27°	0.61
3	C1-P2-C4-C5 -73°; P2-C4-C5-C6 -177°; C4-C5-C6-C7 91°; C8-C9-N10-H25 -155°	0.63
4	C1-P2-C4-C5 -77°; P2-C4-C5-C6 -68°; C4-C5-C6-C7 -79°; C8-C9-N10-H25 156°	1.45
5	C1-P2-C4-C5 -51°; P2-C4-C5-C6 -180°; C4-C5-C6-C7 -88°; C8-C9-N10-H25 28°	1.46